Conformers, calculated (gas phase, atoms numbered as in the SMILES, hydrogens last, ±0.004 eV)

O=C[C@H]([SiH3])/C=C\c1ccco1

conformer	shape	energy above the lowest (eV)
1	O1-C2-C3-Si4 100°; C2-C3-C5-C6 -156°; C5-C6-C7-C8 -179°	0.000
2	O1-C2-C3-Si4 -87°; C2-C3-C5-C6 -155°; C5-C6-C7-C8 179°	0.043
3	O1-C2-C3-Si4 -34°; C2-C3-C5-C6 48°; C5-C6-C7-C8 -178°	0.116
4	O1-C2-C3-Si4 -6°; C2-C3-C5-C6 -91°; C5-C6-C7-C8 -175°	0.143

O=C[C@H]([SiH3])/C=C/c1cccs1

conformer	shape	energy above the lowest (eV)
1	O1-C2-C3-Si4 -91°; C2-C3-C5-C6 -135°; C5-C6-C7-C8 -177°	0.000
2	O1-C2-C3-Si4 101°; C2-C3-C5-C6 -149°; C5-C6-C7-C8 9°	0.015
3	O1-C2-C3-Si4 -7°; C2-C3-C5-C6 36°; C5-C6-C7-C8 -178°	0.030
4	O1-C2-C3-Si4 -8°; C2-C3-C5-C6 35°; C5-C6-C7-C8 -5°	0.085

O=C/C=C\[C@H](C=O)CCl

conformer	shape	energy above the lowest (eV)
1	O1-C2-C3-C4 -12°; C3-C4-C5-C6 -154°; C4-C5-C6-O7 11°; C4-C5-C8-Cl9 63°	0.000
2	O1-C2-C3-C4 -12°; C3-C4-C5-C6 -157°; C4-C5-C6-O7 -16°; C4-C5-C8-Cl9 -180°	0.038
3	O1-C2-C3-C4 18°; C3-C4-C5-C6 -87°; C4-C5-C6-O7 -100°; C4-C5-C8-Cl9 -170°	0.055
4	O1-C2-C3-C4 -13°; C3-C4-C5-C6 -148°; C4-C5-C6-O7 -155°; C4-C5-C8-Cl9 55°	0.072
5	O1-C2-C3-C4 -180°; C3-C4-C5-C6 -151°; C4-C5-C6-O7 -33°; C4-C5-C8-Cl9 -180°	0.093

O=C/C=C/[C@H](C=O)[N+](=O)[O-]

conformer	shape	energy above the lowest (eV)
1	O1-C2-C3-C4 -179°; C3-C4-C5-C6 -109°; C4-C5-C6-O7 95°; C4-C5-N8-O9 -124°	0.000
2	O1-C2-C3-C4 180°; C3-C4-C5-C6 -123°; C4-C5-C6-O7 25°; C4-C5-N8-O9 62°	0.013
3	O1-C2-C3-C4 179°; C3-C4-C5-C6 -45°; C4-C5-C6-O7 91°; C4-C5-N8-O9 -135°	0.041
4	O1-C2-C3-C4 -1°; C3-C4-C5-C6 -110°; C4-C5-C6-O7 97°; C4-C5-N8-O9 60°	0.067
5	O1-C2-C3-C4 1°; C3-C4-C5-C6 114°; C4-C5-C6-O7 84°; C4-C5-N8-O9 -103°	0.067

O=C/C=C\[C@H](C=O)[N+](=O)[O-]

conformer	shape	energy above the lowest (eV)
1	O1-C2-C3-C4 3°; C3-C4-C5-C6 -78°; C4-C5-C6-O7 14°; C4-C5-N8-O9 16°	0.000
2	O1-C2-C3-C4 -3°; C3-C4-C5-C6 57°; C4-C5-C6-O7 43°; C4-C5-N8-O9 -7°	0.053
3	O1-C2-C3-C4 179°; C3-C4-C5-C6 51°; C4-C5-C6-O7 -128°; C4-C5-N8-O9 42°	0.184
4	O1-C2-C3-C4 -179°; C3-C4-C5-C6 46°; C4-C5-C6-O7 34°; C4-C5-N8-O9 85°	0.192

O=C/C=C/[C@H](Cl)C=O

conformer	shape	energy above the lowest (eV)
1	O1-C2-C3-C4 -180°; C3-C4-C5-Cl6 6°; C4-C5-C7-O8 -91°	0.000
2	O1-C2-C3-C4 179°; C3-C4-C5-Cl6 -115°; C4-C5-C7-O8 -6°	0.001
3	O1-C2-C3-C4 179°; C3-C4-C5-Cl6 135°; C4-C5-C7-O8 -105°	0.039
4	O1-C2-C3-C4 0°; C3-C4-C5-Cl6 7°; C4-C5-C7-O8 -98°	0.064
5	O1-C2-C3-C4 -1°; C3-C4-C5-Cl6 -116°; C4-C5-C7-O8 -10°	0.099